## Reaction thermochemistry (calculated, isolated molecules, 298.15 K, ±0.7 kcal/mol)

reaction,type,reaction enthalpy (kcal/mol),ΔG (kcal/mol)
BrN1CCN(C2CC2)CC1 + [H][H] = CCCN1CCN(Br)CC1,opening of the three-membered ring with hydrogen,-34.4,-26.6
BrN1CCN(C2CC2)CC1 + ClCl = ClC1(N2CCN(Br)CC2)CC1 + Cl,chlorination of a saturated carbon,-32.9,-32.1
BrN1CCNCC1 + ClCl = ClC1CNCCN1Br + Cl,chlorination of a saturated carbon,-34.8,-34.3
BrN1CCNCC1 + ClCl = ClC1CN(Br)CCN1 + Cl,chlorination of a saturated carbon,-30.6,-30.2
C#CN1CCN(C#C)CC1 + [H][H] = C#CN1CCN(C=C)CC1,hydrogenation of the C#C bond to C=C,-46.9,-38.0
C#CN1CCN(C#C)CC1 + ClCl = C#CN1CCN(C#C)C(Cl)C1 + Cl,chlorination of a saturated carbon,-30.3,-30.1
C#CN1CCN(C#N)CC1 + [H][H] = C=CN1CCN(C#N)CC1,hydrogenation of the C#C bond to C=C,-47.2,-37.9
C#CN1CCN(C#N)CC1 + ClCl = C#CN1CCN(C#N)C(Cl)C1 + Cl,chlorination of a saturated carbon,-29.9,-29.3
C#CN1CCN(C(=O)O)CC1 + CO = C#CN1CCN(C(=O)OC)CC1 + O,esterification with methanol,-4.1,-2.9
C#CN1CCN(C(=O)O)CC1 + ClCl = C#CN1CCN(C(=O)O)CC1Cl + Cl,chlorination of a saturated carbon,-32.2,-31.5
C#CN1CCN(C(=O)OC)CC1 + O = C#CN1CCN(C(=O)O)CC1 + CO,hydrolysis of the C(=O)-O bond,4.1,2.9
C#CN1CCN(C(=O)OC)CC1 + ClCl = C#CN1CCN(C(=O)OC)C(Cl)C1 + Cl,chlorination of a saturated carbon,-31.3,-30.7
C#CN1CCN(C(C)(C)C)CC1 + ClCl = C#CN1CCN(C(C)(C)C)C(Cl)C1 + Cl,chlorination of a saturated carbon,-34.6,-33.6
C#CN1CCN(C(C)(C)C)CC1 + ClCl = C#CN1CCN(C(C)(C)C)CC1Cl + Cl,chlorination of a saturated carbon,-28.4,-27.4
C#CN1CCN(C(C)=O)CC1 + C = C#CN1CCN(C=O)CC1 + CC,exchange of groups with methane,6.6,5.8
C#CN1CCN(C(C)=O)CC1 + ClCl = C#CN1CCN(C(C)=O)C(Cl)C1 + Cl,chlorination of a saturated carbon,-31.6,-30.8